# Calculated proton affinities (gas phase, 298.15 K, machine-learned potential, ±0.5 kcal/mol)

## N#CCC[N+](=O)[O-]

| ion formed | atom | proton affinity (kcal/mol) |
| --- | --- | --- |
| [NH+]#CCC[N+](=O)[O-] | N | 184.6 |

## O=C(NC1CCOC2CCC2C1)c1ccccn1

| ion formed | atom | proton affinity (kcal/mol) |
| --- | --- | --- |
| O=C(NC1CCOC2CCC2C1)c1cccc[nH+]1 | N | 224.2 |
| [OH+]=C(NC1CCOC2CCC2C1)c1ccccn1 | O | 222.0 |

## O=CCC(=O)C(F)F

| ion formed | atom | proton affinity (kcal/mol) |
| --- | --- | --- |
| O=C(CC=[OH+])C(F)F | O | 188.6 |

## O=C(OCOC1(OCCCO)CC1)C12CNCC1CCCN2

| ion formed | atom | proton affinity (kcal/mol) |
| --- | --- | --- |
| O=C(OCOC1(OCCCO)CC1)C12C[NH2+]CC1CCCN2 | N | 244.0 |
| O=C(OCOC1(OCCCO)CC1)C12CNCC1CCC[NH2+]2 | N | 242.0 |
| OCCCOC1(OCOC(=[OH+])C23CNCC2CCCN3)CC1 | O | 217.5 |
| O=C(OCOC1([OH+]CCCO)CC1)C12CNCC1CCCN2 | O | 209.1 |

## CN(C)CC(O)O

| ion formed | atom | proton affinity (kcal/mol) |
| --- | --- | --- |
| C[NH+](C)CC(O)O | N | 229.8 |

## C=CCOS(=O)(=O)OC

| ion formed | atom | proton affinity (kcal/mol) |
| --- | --- | --- |
| C=CCOS(=O)(=[OH+])OC | O | 188.5 |
| C=CCOS(=O)(=O)[OH+]C | O | 176.1 |
| C=CC[OH+]S(=O)(=O)OC | O | 175.7 |

## O=C(Cc1nc(O)ncc1NO)C1Cc2scnc2C2CCCC12

| ion formed | atom | proton affinity (kcal/mol) |
| --- | --- | --- |
| O=C(Cc1nc(O)ncc1NO)C1Cc2sc[nH+]c2C2CCCC12 | N | 225.0 |
| O=C(Cc1nc(O)[nH+]cc1NO)C1Cc2scnc2C2CCCC12 | N | 222.5 |
| O=C(Cc1[nH+]c(O)ncc1NO)C1Cc2scnc2C2CCCC12 | N | 222.0 |
| O=C(Cc1nc(O)ncc1[NH2+]O)C1Cc2scnc2C2CCCC12 | N | 213.9 |

## CSCC(=O)OCC#N

| ion formed | atom | proton affinity (kcal/mol) |
| --- | --- | --- |
| C[SH+]CC(=O)OCC#N | S | 195.4 |
| CSCC(=[OH+])OCC#N | O | 193.1 |

## CC(=O)COC(=O)CCO

| ion formed | atom | proton affinity (kcal/mol) |
| --- | --- | --- |
| CC(=O)COC(=[OH+])CCO | O | 209.0 |
| CC(=[OH+])COC(=O)CCO | O | 208.5 |

## C#CC(=C)C=CSC

| ion formed | atom | proton affinity (kcal/mol) |
| --- | --- | --- |
| C#CC(=C)C=C[SH+]C | S | 200.2 |

## O=CCC(=O)OO

| ion formed | atom | proton affinity (kcal/mol) |
| --- | --- | --- |
| O=CCC(=[OH+])OO | O | 191.9 |